Computed reaction enthalpies from bond strengths (gas phase, 298.15 K, bond dissociation enthalpies in kJ/mol, machine-learned potential, ±2 kJ/mol)

N#CC1C(N)C1CCO + chloromethane (CCl) → CCC1C(N)C1C#N + OCCl: ΔH -9.1 kJ/mol
  broken: C-C in N#CC1C(N)C1CCO 356.4, C-Cl in chloromethane (CCl) 349.7
  formed: C-C in CCC1C(N)C1C#N 367.1, C-Cl in OCCl 348.1